**Calculated heats of reaction (gas phase, 298.15 K, ±0.8 kcal/mol)**

reaction: type, heat of reaction (kcal/mol)
- CC(=O)OC1CC(CO)CCC1=O + C#N (hydrogen cyanide) → CC(=O)OC1CC(CO)CCC1(O)C#N: addition of hydrogen cyanide to the carbonyl group, -13.8
- CC(=O)OC1CC(CO)CCC1=O + C (methane) → CC(=O)OC1CC(C)CCC1=O + CO (methanol): exchange of groups with methane, 5.2
- CC(=O)OC1CC(CO)CCC1=O + CO (methanol) → COC1(O)CCC(CO)CC1OC(C)=O: addition of methanol to the carbonyl group, -11.4
- CC(=O)OC1CC(CO)CCC1=O → CC(=O)OC1CC(C=O)CCC1=O + [H][H] (hydrogen): loss of hydrogen from the alcohol, 18.1
- CC(=O)OC1CC(CO)CCC1=O + ClCl (chlorine) → CC(=O)OC1CC(Cl)(CO)CCC1=O + Cl (hydrogen chloride): chlorination of a saturated carbon, -32.4
- CC(=O)OC1CC(CO)CCC1=O + O (water) → CC(=O)OC1CC(CO)CCC1(O)O: hydration of the carbonyl group, -8.4
- CC(=O)OC1CC(CO)CCC1=O + NO (hydroxylamine) → CC(=O)OC1CC(CO)CCC1=NO + O (water): oxime formation, -10.3
- CC(=O)OC1CC(CO)CCC1=O + CN (methylamine) → CN=C1CCC(CO)CC1OC(C)=O + O (water): imine formation with methylamine, -0.1
- CC(=O)OC1CC(S)CCC1=O + C (methane) → CC (ethane) + O=COC1CC(S)CCC1=O: exchange of groups with methane, 10.5
- CC(=O)OC1CC(S)CCC1=O + ClCl (chlorine) → CC(=O)OC1C(=O)CCC(S)C1Cl + Cl (hydrogen chloride): chlorination of a saturated carbon, -28.1
- CC(=O)OC1CC(S)CCC1=O + CN (methylamine) → CN=C1CCC(S)CC1OC(C)=O + O (water): imine formation with methylamine, -0.9
- CC(=O)OC1CC(S)CCC1=O + ClCl (chlorine) → CC(=O)OC1(Cl)CC(S)CCC1=O + Cl (hydrogen chloride): chlorination of a saturated carbon, -26.5
- CC(=O)OC1CC(S)CCC1=O + O (water) → CC(=O)OC1CC(S)CCC1(O)O: hydration of the carbonyl group, -8.9
- CC(=O)OC1CC(S)CCC1=O + [H][H] (hydrogen) → CC(=O)OC1CC(S)CCC1O: hydrogenation of the C=O bond, -18.0
- CC(=O)OC1CC(S)CCC1=O + O (water) → CC(=O)O (acetic acid) + O=C1CCC(S)CC1O: hydrolysis of the C(=O)-O bond, 0.4
- CC(=O)OC1CC(S)CCC1=O + CO (methanol) → COC1(O)CCC(S)CC1OC(C)=O: addition of methanol to the carbonyl group, -10.9
- CC(=O)OC1CCC(=O)C(C#N)C1 + O (water) → CC(=O)OC1CCC(O)(O)C(C#N)C1: hydration of the carbonyl group, -9.0
- CC(=O)OC1CCC(=O)C(C#N)C1 + C (methane) → CC (ethane) + N#CC1CC(OC=O)CCC1=O: exchange of groups with methane, 11.3
- CC(=O)OC1CCC(=O)C(C#N)C1 + CN (methylamine) → CN=C1CCC(OC(C)=O)CC1C#N + O (water): imine formation with methylamine, -1.2
- CC(=O)OC1CCC(=O)C(C#N)C1 + O (water) → CC(=O)O (acetic acid) + N#CC1CC(O)CCC1=O: hydrolysis of the C(=O)-O bond, 4.3
- CC(=O)OC1CCC(=O)C(C#N)C1 + [H][H] (hydrogen) → CC(=O)OC1CCC(O)C(C#N)C1: hydrogenation of the C=O bond, -18.7
- CC(=O)OC1CCC(=O)C(C#N)C1 + ClCl (chlorine) → CC(=O)OC1CC(C#N)C(=O)CC1Cl + Cl (hydrogen chloride): chlorination of a saturated carbon, -28.9
- CC(=O)OC1CCC(=O)C(C#N)C1 + NO (hydroxylamine) → CC(=O)OC1CCC(=NO)C(C#N)C1 + O (water): oxime formation, -12.0
- CC(=O)OC1CCC(=O)C(C#N)C1 + CO (methanol) → COC1(O)CCC(OC(C)=O)CC1C#N: addition of methanol to the carbonyl group, -11.6
- CC(=O)OC1CCC(=O)C(C(C)=O)C1 + NO (hydroxylamine) → CC(=O)OC1CCC(=NO)C(C(C)=O)C1 + O (water): oxime formation, -11.1
- CC(=O)OC1CCC(=O)C(C(C)=O)C1 + O (water) → CC(=O)OC1CCC(O)(O)C(C(C)=O)C1: hydration of the carbonyl group, -10.0
- CC(=O)OC1CCC(=O)C(C(C)=O)C1 + C (methane) → CC (ethane) + CC(=O)OC1CCC(=O)C(C=O)C1: exchange of groups with methane, 10.4
- CC(=O)OC1CCC(=O)C(C(C)=O)C1 + CN (methylamine) → CN=C(C)C1CC(OC(C)=O)CCC1=O + O (water): imine formation with methylamine, -0.4
- CC(=O)OC1CCC(=O)C(C(C)=O)C1 + ClCl (chlorine) → CC(=O)OC1CCC(=O)C(C(=O)CCl)C1 + Cl (hydrogen chloride): chlorination of a saturated carbon, -25.6
- CC(=O)OC1CCC(=O)C(C(C)=O)C1 + CO (methanol) → COC1(O)CCC(OC(C)=O)CC1C(C)=O: addition of methanol to the carbonyl group, -13.9
- CC(=O)OC1CCC(=O)C(C(C)=O)C1 + O (water) → CC(=O)OC1CCC(=O)C(C(C)(O)O)C1: hydration of the carbonyl group, -6.4